# Electron affinities of radicals, computed (gas phase, 298.15 K, from a machine-learned potential, ±0.5 kcal/mol)

radical: anion, electron affinity (kcal/mol)
- C[C](N)C(=O)NCC=O: C[C-](N)C(=O)NCC=O, 25.7
- CC(N)C(=O)N[CH]C=O: CC(N)C(=O)N[CH-]C=O, 44.0
- CC(N)C(=O)[N]CC=O: CC(N)C(=O)[N-]CC=O, 75.3